Calculated bond lengths and angles of C[S@](=O)[C@@H]1CC[C@@H](C2CC2)C1 (isolated molecules, atoms numbered as in the SMILES, hydrogens last)

bond,length (Å)
C1-S2,1.796
S2=O3,1.486
S2-C4,1.814
C4-C5,1.545
C5-C6,1.527
C6-C7,1.527
C7-C8,1.500
C8-C9,1.502
C9-C10,1.505
C7-C11,1.532
C11-C4,1.541
C10-C8,1.502

angle,value (degrees)
C1-S2-O3,106.4
C1-S2-C4,97.8
O3-S2-C4,106.7
S2-C4-C5,108.5
S2-C4-C11,112.5
C5-C4-C11,106.2
C4-C5-C6,104.6
C5-C6-C7,103.0
C6-C7-C8,114.9
C6-C7-C11,102.8
C8-C7-C11,114.0
C7-C8-C9,119.4
C7-C8-C10,119.4
C9-C8-C10,60.2